Calculated electron affinities of radicals (gas phase, 298.15 K, from a machine-learned potential, ±2 kJ/mol)

radical                  anion                     electron affinity (kJ/mol)
CP(CF)C1CCC[N]1          CP(CF)C1CCC[N-]1          109.7
CS(=O)(=O)[C]1CCCN1      CS(=O)(=O)[C-]1CCCN1      114.4
CP(C[NH])c1ccoc1         CP(C[NH-])c1ccoc1         117.1
CS(=O)(=O)[C]1CCCS1      CS(=O)(=O)[C-]1CCCS1      174.1
[CH2]S(=O)(=O)C1CCCN1    [CH2-]S(=O)(=O)C1CCCN1    227.4
CP(C)n1ncnc1[NH]         CP(C)n1ncnc1[NH-]         228.0
[CH2]S(=O)(=O)C1CCCS1    [CH2-]S(=O)(=O)C1CCCS1    229.2
[CH2]S(=O)(=O)C1(O)CCC1  [CH2-]S(=O)(=O)C1(O)CCC1  237.4
CS(=O)(=O)C1([O])CCC1    CS(=O)(=O)C1([O-])CCC1    300.6